A relaxed molecule, calculated positions (Å). Atoms in the order of the SMILES, hydrogens last

atom,x (Å),y (Å),z (Å)
C1,-1.049,2.533,-2.508
S2,-2.146,1.501,-1.537
O3,-1.988,1.917,-0.121
C4,-1.294,-0.101,-1.747
C5,-2.018,-1.147,-0.898
C6,-1.277,-1.117,0.445
C7,0.196,-0.939,0.062
C8,1.157,-0.446,1.163
C9,2.604,-0.653,0.714
C10,0.927,1.030,1.483
C11,0.916,-1.279,2.423
C12,0.136,-0.090,-1.203
O13,1.054,0.480,-1.743
H14,-1.046,2.186,-3.540
H15,-0.047,2.504,-2.089
H16,-1.468,3.535,-2.448
H17,-1.299,-0.288,-2.821
H18,-1.913,-2.126,-1.368
H19,-3.083,-0.938,-0.796
H20,-1.616,-0.260,1.025
H21,-1.447,-2.021,1.025
H22,0.569,-1.912,-0.289
H23,2.801,-1.709,0.519
H24,2.821,-0.088,-0.189
H25,3.285,-0.326,1.502
H26,1.187,1.661,0.633
H27,-0.111,1.236,1.742
H28,1.556,1.322,2.324
H29,1.011,-2.347,2.213
H30,-0.074,-1.099,2.840
H31,1.653,-1.018,3.183

Bonds of each atom but hydrogen, with their lengths:
C1: S2 1.792, H14 1.089, H15 1.086, H16 1.088
S2: C1 1.792, O3 1.484, C4 1.827
O3: S2 1.484
C4: S2 1.827, C5 1.529, C12 1.530, H17 1.090
C5: C4 1.529, C6 1.534, H18 1.091, H19 1.090
C6: C5 1.534, C7 1.532, H20 1.089, H21 1.087
C7: C6 1.532, C8 1.542, C12 1.525, H22 1.100
C8: C7 1.542, C9 1.529, C10 1.528, C11 1.530
C9: C8 1.529, H23 1.092, H24 1.087, H25 1.092
C10: C8 1.528, H26 1.090, H27 1.089, H28 1.090
C11: C8 1.530, H29 1.093, H30 1.089, H31 1.090
C12: C4 1.530, C7 1.525, O13 1.208
O13: C12 1.208

Double bonds: S2=O3, C12=O13

SMILES: C[S@](=O)[C@@H]1CC[C@H](C(C)(C)C)C1=O